## Conformers of C=C/C=C\c1cccc(Oc2ccccc2)c1 (calculated, isolated molecules, atoms numbered as in the SMILES, hydrogens last, from a machine-learned potential, ±0.4 kJ/mol)

| conformer | shape | energy above the lowest (kJ/mol) |
| --- | --- | --- |
| 1 | C1-C2-C3-C4 -175°; C3-C4-C5-C6 -144°; C8-C9-O10-C11 148°; C9-O10-C11-C12 -47° | 0.0 |
| 2 | C1-C2-C3-C4 174°; C3-C4-C5-C6 143°; C8-C9-O10-C11 -109°; C9-O10-C11-C12 -172° | 1.8 |
| 3 | C1-C2-C3-C4 175°; C3-C4-C5-C6 144°; C8-C9-O10-C11 47°; C9-O10-C11-C12 -148° | 3.0 |
| 4 | C1-C2-C3-C4 175°; C3-C4-C5-C6 -40°; C8-C9-O10-C11 -144°; C9-O10-C11-C12 -141° | 3.0 |
| 5 | C1-C2-C3-C4 -175°; C3-C4-C5-C6 -143°; C8-C9-O10-C11 34°; C9-O10-C11-C12 -132° | 3.2 |